A relaxed molecule, calculated positions (Å). Atoms in the order of the SMILES, hydrogens last

## O=[N+]([O-])/C=C(\O)Cc1ccc(Cl)cc1

O1: at (3.898, -1.330, 0.850)
N2: at (2.760, -1.309, 1.362)
O3: at (2.516, -1.781, 2.458)
C4: at (1.693, -0.707, 0.641)
C5: at (1.875, -0.160, -0.582)
O6: at (3.031, -0.121, -1.228)
C7: at (0.759, 0.474, -1.359)
C8: at (-0.579, 0.463, -0.678)
C9: at (-1.456, -0.606, -0.854)
C10: at (-2.685, -0.637, -0.206)
C11: at (-3.035, 0.416, 0.627)
Cl12: at (-4.565, 0.391, 1.433)
C13: at (-2.179, 1.492, 0.821)
C14: at (-0.954, 1.507, 0.166)
H15: at (0.751, -0.732, 1.154)
H16: at (3.687, -0.560, -0.639)
H17: at (0.710, -0.048, -2.316)
H18: at (1.072, 1.495, -1.583)
H19: at (-1.178, -1.424, -1.506)
H20: at (-3.366, -1.463, -0.345)
H21: at (-2.470, 2.302, 1.473)
H22: at (-0.283, 2.343, 0.314)